# Bond strengths, computed (gas phase, 298.15 K, ±0.5 kcal/mol)

## COC(=O)CC(O)CO

bond: radicals formed; bond dissociation enthalpy (kcal/mol)
C-O: [CH3] (methyl radical) + [O]C(=O)CC(O)CO; 89.9
C-O: C[O] (methoxy radical) + O=[C]CC(O)CO; 101.9
C-C: CO[C]=O + [CH2]C(O)CO; 96.7
C-C: [CH2]C(=O)OC + O[CH]CO; 85.4
C-O: COC(=O)C[CH]CO + [OH] (hydroxyl radical); 98.5
C-C: COC(=O)C[CH]O + [CH2]O; 85.5
C-O: [CH2]C(O)CC(=O)OC + [OH] (hydroxyl radical); 97.1
C-H: [CH2]OC(=O)CC(O)CO + [H] (hydrogen atom); 99.8
C-H: COC(=O)[CH]C(O)CO + [H] (hydrogen atom); 96.6
C-H: COC(=O)C[C](O)CO + [H] (hydrogen atom); 94.7
O-H: COC(=O)CC([O])CO + [H] (hydrogen atom); 110.2
C-H: COC(=O)CC(O)[CH]O + [H] (hydrogen atom); 95.4
O-H: COC(=O)CC(O)C[O] + [H] (hydrogen atom); 106.7

## CS(=O)C1CN1

C-S: [CH3] (methyl radical) + O=[S]C1CN1; 55.2
C-S: C[S]=O + [CH]1CN1; 62.1
C-H: [CH2]S(=O)C1CN1 + [H] (hydrogen atom); 102.4
C-H: CS(=O)[C]1CN1 + [H] (hydrogen atom); 103.1
C-H: CS(=O)C1[CH]N1 + [H] (hydrogen atom); 105.4
N-H: CS(=O)C1C[N]1 + [H] (hydrogen atom); 97.4

## Cc1ccc(C(N)=O)o1

C-C: [CH3] (methyl radical) + NC(=O)c1cc[c]o1; 113.3
C-C: Cc1cc[c]o1 + N[C]=O; 110.3
C-N: Cc1ccc([C]=O)o1 + [NH2] (amino radical); 99.9
C-H: [CH2]c1ccc(C(N)=O)o1 + [H] (hydrogen atom); 86.2
C-H: Cc1[c]cc(C(N)=O)o1 + [H] (hydrogen atom); 120.1
C-H: Cc1c[c]c(C(N)=O)o1 + [H] (hydrogen atom); 121.1
N-H: Cc1ccc(C([NH])=O)o1 + [H] (hydrogen atom); 112.7